# Heats of reaction (calculated, gas phase, 298.15 K, from a machine-learned potential, ±0.03 eV)

| reaction | type | reaction enthalpy (eV) |
| --- | --- | --- |
| N#CC1CC(S)CO1 + ClCl = N#CC1(Cl)CC(S)CO1 + Cl | chlorination of a saturated carbon | -1.246 |
| N#CC1CC(S)CO1 + ClCl = N#CC1CC(S)(Cl)CO1 + Cl | chlorination of a saturated carbon | -1.205 |
| Cc1nccn1C(F)F + ClCl = Cc1nccn1C(F)(F)Cl + Cl | chlorination of a saturated carbon | -1.120 |
| Cc1nccn1C(F)F + ClCl = FC(F)n1ccnc1CCl + Cl | chlorination of a saturated carbon | -1.113 |